Calculated vibrations (isolated molecules, harmonic)

C[C@@H]1[C@@H](F)[C@]2(Oc3nnn[nH]3)C[C@@H](C(N)=O)[C@]12NN, C9H14FN7O2:

Frequencies (harmonic, cm-1): 43, 52, 83, 91, 103, 110, 121, 150, 174, 183, 200, 232, 240, 286, 308, 329, 341, 353, 380, 399, 454, 484, 533, 540, 545, 580, 601, 614, 639, 675, 706, 719, 749, 789, 806, 831, 864, 873, 903, 942, 947, 981, 1004, 1022, 1052, 1053, 1081, 1096, 1111, 1123, 1134, 1142, 1148, 1160, 1175, 1192, 1213, 1236, 1256, 1282, 1297, 1305, 1314, 1326, 1342, 1366, 1399, 1402, 1419, 1427, 1486, 1494, 1502, 1506, 1511, 1634, 1658, 1682, 1745, 3042, 3056, 3068, 3083, 3114, 3122, 3126, 3159, 3439, 3505, 3544, 3574, 3671, 3673
Zero-point energy: 7.093 eV
Entropy at 298.15 K (vibrations below 60 cm^-1 counted as 60): 554.2 J/(mol K)
Rotational constants (GHz): 0.507, 0.364, 0.264

C[C@@H]1[C@@H](NN)CCC[C@@H](Br)C[C@@H]1F, C9H18BrFN2:

Frequencies (harmonic, cm-1): 50, 65, 96, 139, 161, 182, 196, 225, 242, 260, 287, 294, 335, 352, 378, 385, 444, 489, 504, 535, 606, 616, 721, 766, 799, 822, 848, 881, 921, 940, 960, 970, 1005, 1020, 1044, 1062, 1088, 1121, 1124, 1142, 1156, 1176, 1189, 1201, 1238, 1243, 1254, 1293, 1305, 1316, 1332, 1345, 1363, 1374, 1392, 1399, 1405, 1409, 1412, 1424, 1427, 1487, 1491, 1496, 1503, 1510, 1527, 1546, 1680, 2928, 3022, 3027, 3041, 3046, 3052, 3066, 3072, 3077, 3095, 3103, 3113, 3116, 3127, 3136, 3420, 3562, 3575
Zero-point energy: 7.473 eV
Entropy at 298.15 K (vibrations below 60 cm^-1 counted as 60): 487.4 J/(mol K)
Rotational constants (GHz): 1.001, 0.325, 0.271